A relaxed molecule: computed positions (Å); atoms in no particular order

atom x y z
C1 2.533 0.549 0.471
C2 -3.461 -1.238 -0.414
H3 4.900 -0.459 0.995
H4 4.475 0.755 2.213
C5 4.248 -0.240 1.838
C6 0.584 1.170 -0.838
H7 -0.865 0.928 -2.373
H8 1.224 1.898 -1.324
H9 -3.319 -2.956 0.778
H10 -1.787 -1.920 0.663
O11 -1.538 0.122 -0.595
C12 -0.828 1.129 -1.295
C13 -2.836 -0.022 -0.993
C14 1.107 0.397 0.113
C15 -2.817 -2.084 0.387
H16 -4.494 -1.395 -0.690
O17 3.304 1.336 -0.022
H18 0.527 -0.344 0.639
H19 4.367 -0.983 2.618
H20 -1.305 2.099 -1.124
Br21 -3.951 1.548 -0.408
O22 2.877 -0.320 1.437
H23 -2.946 0.034 -2.078

SMILES: C=C[C@@H](Br)OC/C=C/C(=O)OC